Reaction thermochemistry, calculated (isolated molecules, 298.15 K, from a machine-learned potential, ±3 kJ/mol):

reaction: type, heat of reaction (kJ/mol)
OCc1ccc2cccnc2c1 -> O=Cc1ccc2cccnc2c1 + [H][H] (hydrogen): loss of hydrogen from the alcohol, 59
OCc1ccc2cccnc2c1 + ClCl (chlorine) -> OC(Cl)c1ccc2cccnc2c1 + Cl (hydrogen chloride): chlorination of a saturated carbon, -137
OCc1ccc2cccnc2c1 + O[N+](=O)[O-] (nitric acid) -> O=[N+]([O-])c1ccc2ccc(CO)cc2n1 + O (water): nitration of the aromatic ring with nitric acid, -121
OCc1ccc2cccnc2c1 + ClCl (chlorine) -> OCc1ccc2ccc(Cl)nc2c1 + Cl (hydrogen chloride): chlorination of the aromatic ring, -131
OCc1ccc2cccnc2c1 + C (methane) -> CO (methanol) + Cc1ccc2cccnc2c1: exchange of groups with methane, 20
OCc1ccc2cccnc2c1 + ClCl (chlorine) -> OCc1ccc2c(Cl)ccnc2c1 + Cl (hydrogen chloride): chlorination of the aromatic ring, -123
OCc1ccc2cccnc2c1 + O[N+](=O)[O-] (nitric acid) -> O=[N+]([O-])c1cnc2cc(CO)ccc2c1 + O (water): nitration of the aromatic ring with nitric acid, -120
CC(=O)C(=O)COC(F)(F)F + NO (hydroxylamine) -> CC(=NO)C(=O)COC(F)(F)F + O (water): oxime formation, -66
CC(=O)C(=O)COC(F)(F)F + O (water) -> CC(=O)C(O)(O)COC(F)(F)F: hydration of the carbonyl group, -50
CC(=O)C(=O)COC(F)(F)F + NO (hydroxylamine) -> CC(=O)C(COC(F)(F)F)=NO + O (water): oxime formation, -61
CC(=O)C(=O)COC(F)(F)F + O (water) -> CC(O)(O)C(=O)COC(F)(F)F: hydration of the carbonyl group, -32
CC(=O)C(=O)COC(F)(F)F + C#N (hydrogen cyanide) -> CC(=O)C(O)(C#N)COC(F)(F)F: addition of hydrogen cyanide to the carbonyl group, -64
CC(=O)C(=O)COC(F)(F)F + [H][H] (hydrogen) -> CC(=O)C(O)COC(F)(F)F: hydrogenation of the C=O bond, -96
CC(=O)C(=O)COC(F)(F)F + ClCl (chlorine) -> O=C(CCl)C(=O)COC(F)(F)F + Cl (hydrogen chloride): chlorination of a saturated carbon, -95
CC(=O)C(=O)COC(F)(F)F + C (methane) -> CC(C)=O (acetone) + O=CCOC(F)(F)F: exchange of groups with methane, 15
FC(F)(F)Oc1ccnc(Cc2ccccc2)n1 + O[N+](=O)[O-] (nitric acid) -> O=[N+]([O-])c1cnc(Cc2ccccc2)nc1OC(F)(F)F + O (water): nitration of the aromatic ring with nitric acid, -84
FC(F)(F)Oc1ccnc(Cc2ccccc2)n1 + C (methane) -> Cc1ccccc1 (toluene) + Cc1nccc(OC(F)(F)F)n1: exchange of groups with methane, 11
FC(F)(F)Oc1ccnc(Cc2ccccc2)n1 + ClCl (chlorine) -> FC(F)(F)Oc1cc(Cl)nc(Cc2ccccc2)n1 + Cl (hydrogen chloride): chlorination of the aromatic ring, -126
FC(F)(F)Oc1ccnc(Cc2ccccc2)n1 + ClCl (chlorine) -> FC(F)(F)Oc1ccnc(Cc2ccc(Cl)cc2)n1 + Cl (hydrogen chloride): chlorination of the aromatic ring, -123
FC(F)(F)Oc1ccnc(Cc2ccccc2)n1 + O[N+](=O)[O-] (nitric acid) -> O=[N+]([O-])c1ccccc1Cc1nccc(OC(F)(F)F)n1 + O (water): nitration of the aromatic ring with nitric acid, -121
FC(F)(F)Oc1ccnc(Cc2ccccc2)n1 + ClCl (chlorine) -> FC(F)(F)Oc1ccnc(C(Cl)c2ccccc2)n1 + Cl (hydrogen chloride): chlorination of a saturated carbon, -111